Enthalpies of isomers (computed, isolated molecules, 298.15 K)

C5H8ClNO2 (±1.7 kJ/mol):

isomer            relative enthalpy (kJ/mol)
C=CCOC(=O)NCCl    0
N#CCOCOCCCl       104
CCC(=O)O/N=C/CCl  127

C12H21NS2 (±1 kJ/mol):

isomer                                     relative enthalpy (kJ/mol)
C1C[C@@H]2CS[C@H]3CNCCS[C@@H]3C[C@@H]2C1   0
C1C[C@@H]2CS[C@@H]3CNCCS[C@@H]3C[C@@H]2C1  11
C1C[C@@H]2CS[C@@H]3CNCCS[C@H]3C[C@@H]2C1   14
C1C[C@@H]2CS[C@@H]3CNCCS[C@@H]3C[C@H]2C1   16

C5H6ClNO3 (±0.8 kJ/mol):

isomer                               relative enthalpy (kJ/mol)
O=C1[C@@H](Cl)CC[C@@H]1[N+](=O)[O-]  0
O=C1[C@H](Cl)CC[C@@H]1[N+](=O)[O-]   6